**Computed electron affinities of radicals (isolated molecules, 298.15 K, from a machine-learned potential, ±0.02 eV)**

radical: anion, electron affinity (eV)
- [CH2]C(=O)NCC(C=O)C1CO1: [CH2-]C(=O)NCC(C=O)C1CO1, 1.856
- CS[C](CS)C(=O)NCCc1ccccc1: CS[C-](CS)C(=O)NCCc1ccccc1, 2.197
- CC(=O)Oc1cccc(NC(=O)[CH]Br)c1: CC(=O)Oc1cccc(NC(=O)[CH-]Br)c1, 2.344
- [O]Cc1coc(Br)n1: [O-]Cc1coc(Br)n1, 2.386
- [CH2]C(=O)Oc1cccc(NC(=O)CBr)c1: [CH2-]C(=O)Oc1cccc(NC(=O)CBr)c1, 2.388
- [CH2]C(=O)NC=CC=NB(O)O: [CH2-]C(=O)NC=CC=NB(O)O, 2.442
- CC(=O)NC[C](C=O)C1CO1: CC(=O)NC[C-](C=O)C1CO1, 2.471
- CSC(C[S])C(=O)NCCc1ccccc1: CSC(C[S-])C(=O)NCCc1ccccc1, 2.716
- CC(=O)NC=CC=NB([O])O: CC(=O)NC=CC=NB([O-])O, 3.018
- CC(=O)[N]CC(C=O)C1CO1: CC(=O)[N-]CC(C=O)C1CO1, 3.122
- CC(=O)[N]C=CC=NB(O)O: CC(=O)[N-]C=CC=NB(O)O, 3.126
- CC(=O)Oc1cccc([N]C(=O)CBr)c1: CC(=O)Oc1cccc([N-]C(=O)CBr)c1, 3.207
- CSC(CS)C(=O)[N]CCc1ccccc1: CSC(CS)C(=O)[N-]CCc1ccccc1, 3.251
- [NH]C(=O)c1cncc([N+](=O)[O-])c1: [NH-]C(=O)c1cncc([N+](=O)[O-])c1, 3.733